Deprotonation enthalpies (computed, isolated molecules, 298.15 K, machine-learned potential, ±0.6 kcal/mol):

**CC(C)(C)C1CCC(=O)C(C(N)=O)C1**

ion formed: atom; deprotonation enthalpy (kcal/mol)
- CC(C)(C)C1CCC(=O)[C-](C(N)=O)C1: C; 339.5
- CC(C)(C)C1C[CH-]C(=O)C(C(N)=O)C1: C; 351.3
- CC(C)(C)C1CCC(=O)C(C([NH-])=O)C1: N; 355.1

**CC(C)(C)C1CCC(=O)C(C=O)C1**

- CC(C)(C)C1CCC(=O)[C-](C=O)C1: C; 336.3
- CC(C)(C)C1C[CH-]C(=O)C(C=O)C1: C; 355.5

**CC(C)(C)C1CCC(=O)C(CN)C1**

- CC(C)(C)C1CCC(=O)[C-](CN)C1: C; 362.1
- CC(C)(C)C1C[CH-]C(=O)C(CN)C1: C; 362.4
- CC(C)(C)C1CCC(=O)C(C[NH-])C1: N; 386.4

**CC(C)(C)C1CCC(=O)C(S(C)(=O)=O)C1**

- CC(C)(C)C1CCC(=O)[C-](S(C)(=O)=O)C1: C; 341.2
- CC(C)(C)C1C[CH-]C(=O)C(S(C)(=O)=O)C1: C; 350.7
- [CH2-]S(=O)(=O)C1CC(C(C)(C)C)CCC1=O: C; 360.0

**CC(C)(C)C1CCC(=O)C([N+](=O)[O-])C1**

- CC(C)(C)C1CCC(=O)[C-]([N+](=O)[O-])C1: C; 338.1
- CC(C)(C)C1C[CH-]C(=O)C([N+](=O)[O-])C1: C; 352.2

**CC(C)(C)C1CCC(=O)CC1**

- CC(C)(C)C1C[CH-]C(=O)CC1: C; 367.6

**CC(C)(C)C1CCCCC1=O**

- CC(C)(C)[C-]1CCCCC1=O: C; 365.0
- CC(C)(C)C1CCC[CH-]C1=O: C; 366.2

**CC(C)C1CC(C(C)(C)C)CCC1=O**

- CC(C)[C-]1CC(C(C)(C)C)CCC1=O: C; 363.8
- CC(C)C1CC(C(C)(C)C)C[CH-]C1=O: C; 364.9

**CC(C)C1CC(C(F)(F)F)CCC1=O**

- CC(C)[C-]1CC(C(F)(F)F)CCC1=O: C; 357.6
- CC(C)C1CC(C(F)(F)F)C[CH-]C1=O: C; 358.1

**CC(C)C1CC(CO)CCC1=O**

- CC(C)[C-]1CC(CO)CCC1=O: C; 362.1
- CC(C)C1CC(CO)C[CH-]C1=O: C; 364.0
- CC(C)C1CC(C[O-])CCC1=O: O; 364.7

**CC(C)C1CC(Cl)CCC1=O**

- CC(C)[C-]1CC(Cl)CCC1=O: C; 357.7
- CC(C)C1CC(Cl)C[CH-]C1=O: C; 360.9

**CC(C)C1CC(F)CCC1=O**

- CC(C)[C-]1CC(F)CCC1=O: C; 359.4
- CC(C)C1CC(F)C[CH-]C1=O: C; 362.8